Tautomers, calculated (isolated molecules, 298.15 K, ±2 kJ/mol):

tautomer A: tautomer B | ΔH (A to B) (kJ/mol) | ΔG (A to B) (kJ/mol) | B at equilibrium (%)
- C=C(O)Nc1cccc(SC)c1: CSc1cccc(NC(C)=O)c1 | -102.6 | -104.8 | >99
- CSc1cccc(N=C(C)O)c1: CSc1cccc(NC(C)=O)c1 | -43.9 | -45.4 | >99